Computed isomers (gas phase, 298.15 K):

C13H17FN4O2 (±0.013 eV)

isomer                                        relative enthalpy (eV)
CC[C@@](C)(c1nc2cccc(NN)c2o1)[C@@H](F)C(N)=O  0.000
CC[C@@](C)(c1nc2cccc(NN)c2o1)[C@H](F)C(N)=O   0.028

C13H14N2O2 (±0.012 eV)

isomer                                   relative enthalpy (eV)
O=C1NC(=O)[C@@H](C2CCC2)[C@@H]1c1ccncc1  0.000
O=C1NC(=O)[C@@H](C2CCC2)[C@H]1c1ccncc1   0.029

C7H9FO2 (±0.02 eV)

isomer                 relative enthalpy (eV)
OC[C@@H](F)Cc1ccco1    0.000
OCC[C@@H](F)c1ccco1    0.122
C#CC[C@@H](F)CCC(=O)O  0.283
CC#CC[C@@H](F)OC(C)=O  0.327
CC#C[C@@H](F)COC(C)=O  0.675
CC#C[C@@H](F)CC(=O)OC  0.773

C6H10O2S (±0.008 eV)

isomer                    relative enthalpy (eV)
CS[C@@H]1O[C@H]1CC(C)=O   0.000
CS[C@@H]1O[C@@H]1CC(C)=O  0.004

C11H9F6N (±0.012 eV)

isomer                               relative enthalpy (eV)
C/N=C(\Cc1ccc(C(F)(F)F)cc1)C(F)(F)F  0.000
C/N=C(/Cc1ccc(C(F)(F)F)cc1)C(F)(F)F  0.052

C12H20F8N4 (±0.015 eV)

isomer                                                            relative enthalpy (eV)
CN(C)[C@@H]1CN(CNN)[C@@H](C(F)F)[C@](C)(C(F)(F)F)[C@H]1C(F)(F)F   0.000
CN(C)[C@@H]1CN(CNN)[C@@H](C(F)F)[C@@](C)(C(F)(F)F)[C@H]1C(F)(F)F  0.042
CN(C)[C@@H]1CN(CNN)[C@H](C(F)F)[C@@](C)(C(F)(F)F)[C@@H]1C(F)(F)F  0.146
CN(C)[C@@H]1CN(CNN)[C@@H](C(F)F)[C@](C)(C(F)(F)F)[C@@H]1C(F)(F)F  0.178

C15H20BBrN4O2 (±0.014 eV)

isomer                                          relative enthalpy (eV)
CNc1ccc(/N=C(\B(O)O)c2ccn[nH]2)c(C(C)(C)CBr)c1  0.000
CNc1ccc(/N=C(/B(O)O)c2ccn[nH]2)c(C(C)(C)CBr)c1  0.070

C7H10N2O (±0.02 eV)

isomer                      relative enthalpy (eV)
N#C[C@@H]1C[C@@H](N)CCC1=O  0.000
N#C[C@@H]1CC[C@@H](CN)C1=O  0.153